Computed proton affinities (gas phase, 298.15 K, ±2 kJ/mol):

COc1ccc(C(=O)O)[nH]1

| ion formed | atom | proton affinity (kJ/mol) |
| --- | --- | --- |
| COc1ccc(C(O)=[OH+])[nH]1 | O | 878 |
| C[OH+]c1ccc(C(=O)O)[nH]1 | O | 737 |

COc1ccc(C(C)=O)[nH]1

| ion formed | atom | proton affinity (kJ/mol) |
| --- | --- | --- |
| COc1ccc(C(C)=[OH+])[nH]1 | O | 934 |
| C[OH+]c1ccc(C(C)=O)[nH]1 | O | 743 |

COc1ccc(C(N)=O)[nH]1

| ion formed | atom | proton affinity (kJ/mol) |
| --- | --- | --- |
| COc1ccc(C(N)=[OH+])[nH]1 | O | 911 |
| C[OH+]c1ccc(C(N)=O)[nH]1 | O | 751 |

COc1ccc(NC(C)=O)[nH]1

| ion formed | atom | proton affinity (kJ/mol) |
| --- | --- | --- |
| COc1ccc(NC(C)=[OH+])[nH]1 | O | 899 |
| C[OH+]c1ccc(NC(C)=O)[nH]1 | O | 787 |

COc1ccc(OC(C)=O)[nH]1

| ion formed | atom | proton affinity (kJ/mol) |
| --- | --- | --- |
| COc1ccc(OC(C)=[OH+])[nH]1 | O | 840 |
| C[OH+]c1ccc(OC(C)=O)[nH]1 | O | 776 |

CS(=O)(=O)c1ccc(Br)[nH]1

| ion formed | atom | proton affinity (kJ/mol) |
| --- | --- | --- |
| CS(=O)(=[OH+])c1ccc(Br)[nH]1 | O | 816 |